# Geometry and vibrations (calculated, gas phase, Å, at the energy minimum)

## CC(=O)Oc1ncccc1C, C8H9NO2

Vibrational wavenumbers, cm⁻¹: 46, 60, 94, 99, 142, 183, 284, 300, 344, 455, 472, 536, 543, 577, 614, 672, 744, 796, 811, 871, 941, 954, 996, 1013, 1032, 1069, 1071, 1086, 1135, 1197, 1248, 1272, 1295, 1310, 1409, 1418, 1462, 1480, 1487, 1490, 1493, 1515, 1628, 1650, 1819, 3043, 3066, 3112, 3133, 3143, 3182, 3185, 3188, 3214
Zero-point energy: 4.301 eV
Entropy at 298.15 K (vibrations below 60 cm^-1 counted as 60): 425.9 J/(mol K)
Rotational constants (GHz): 2.250, 0.833, 0.694

20
C8H9NO2
H -1.6785 0.4370 -1.5725
H -0.3165 -3.7523 1.5260
O 0.4574 1.8731 1.1176
O 0.8923 0.7043 -0.7607
H 0.5787 3.1882 -1.6374
H 1.3516 3.8926 -0.1986
H -2.1674 -2.2992 0.6826
C 1.2919 3.0160 -0.8329
C -1.8899 0.1496 -0.5434
H 2.0291 -2.9696 1.2477
C 1.1983 -2.3714 0.9003
C -1.1347 -1.9923 0.5829
H -1.9297 1.0593 0.0561
C 0.8383 1.8448 -0.0189
C 0.5198 -0.4662 -0.1074
H 2.2569 2.8018 -1.2851
H -2.8677 -0.3256 -0.5100
C -0.8378 -0.7789 -0.0210
N 1.5157 -1.2070 0.3209
C -0.1077 -2.8040 1.0538

## CC(C)NC(=O)[C@]1(S(=O)(=O)Nc2nnc[nH]2)[C@@H](CCO)[C@@H]1C(N)=O, C12H20N6O5S

Vibrational wavenumbers, cm⁻¹: 33, 41, 45, 57, 74, 82, 91, 94, 107, 118, 133, 137, 151, 169, 189, 201, 227, 232, 243, 260, 262, 276, 286, 309, 323, 337, 365, 384, 394, 408, 433, 441, 449, 475, 492, 533, 540, 570, 588, 597, 611, 633, 676, 695, 716, 744, 806, 830, 835, 839, 861, 863, 897, 914, 931, 940, 953, 964, 975, 986, 989, 1042, 1042, 1061, 1064, 1104, 1113, 1127, 1136, 1162, 1169, 1172, 1179, 1192, 1209, 1237, 1249, 1252, 1258, 1308, 1313, 1341, 1361, 1362, 1377, 1391, 1401, 1404, 1414, 1421, 1426, 1456, 1469, 1480, 1490, 1490, 1504, 1507, 1527, 1532, 1537, 1589, 1602, 1634, 1719, 1734, 3020, 3044, 3047, 3048, 3067, 3068, 3120, 3127, 3141, 3145, 3145, 3147, 3170, 3243, 3277, 3548, 3565, 3597, 3729, 3861
Zero-point energy: 9.576 eV
Entropy at 298.15 K (vibrations below 60 cm^-1 counted as 60): 688.2 J/(mol K)
Rotational constants (GHz): 0.290, 0.208, 0.196

44
C12H20N6O5S
O 0.8058 0.8961 -1.1545
H -2.2453 -2.7455 -0.7235
C 0.1814 0.6422 2.9301
C -1.8194 1.1439 -0.2394
C 0.5175 0.0422 -0.3235
S -1.4444 -0.9332 1.5416
H -3.6384 -0.4836 -2.2063
H 1.0095 -1.5253 0.8362
N 2.1938 0.9215 3.6351
H 2.3059 -2.2273 -1.9127
H 4.6158 0.1498 -0.1972
H -0.9209 3.7943 -2.0459
H 2.5003 -0.5168 -2.3231
C 1.8974 1.9003 2.8133
O -2.8607 -1.0973 1.5943
H -1.6248 -0.0721 3.5642
N -1.4067 2.9515 -1.7937
C -0.9512 -0.0510 0.0905
O -1.9321 -2.3670 -2.7439
N 1.3774 -0.8366 0.1975
C 3.5807 0.2920 0.1116
H 2.5607 2.6993 2.5349
H -1.6443 2.3104 -2.5270
H 3.5637 0.4776 1.1836
C 2.8780 -1.3248 -1.7013
N 1.0857 0.1046 3.7052
H -1.6520 -3.2717 -2.8872
H -2.6620 1.2461 0.4364
H -1.2504 0.0397 -2.0271
H 3.1663 -1.7830 0.3660
H -3.7722 -0.8076 -0.4772
C 2.7777 -0.9549 -0.2273
N 0.6334 1.7792 2.3455
C -1.8756 -0.0302 -1.1457
H 3.9196 -1.5086 -1.9614
O -0.6736 3.1508 0.3284
N -1.1312 0.1888 2.7188
H -3.6806 -2.8986 -1.7508
H 3.1777 1.1569 -0.4111
C -1.2006 2.4798 -0.5505
O -0.6166 -2.0962 1.6532
H 0.1288 2.3653 1.6683
C -2.7644 -2.3260 -1.5896
C -3.1097 -0.8751 -1.3345

## CC(C)NC(=O)[C@@]1(S(=O)(=O)Nc2nnc[nH]2)[C@@H](C(N)=O)[C@H]1CCO, C12H20N6O5S

Vibrational wavenumbers, cm⁻¹: 24, 30, 41, 43, 46, 59, 73, 86, 91, 114, 123, 129, 132, 147, 167, 210, 224, 228, 233, 257, 270, 273, 303, 314, 321, 334, 352, 383, 411, 418, 424, 455, 477, 486, 505, 528, 561, 566, 579, 630, 670, 676, 682, 692, 736, 743, 760, 810, 814, 828, 847, 858, 882, 894, 913, 930, 939, 969, 970, 995, 1022, 1042, 1047, 1060, 1061, 1092, 1101, 1118, 1142, 1145, 1162, 1165, 1192, 1196, 1206, 1225, 1251, 1262, 1292, 1316, 1330, 1345, 1370, 1372, 1394, 1396, 1401, 1410, 1424, 1428, 1428, 1439, 1473, 1482, 1489, 1491, 1496, 1507, 1516, 1516, 1559, 1573, 1597, 1661, 1706, 1748, 3031, 3034, 3040, 3042, 3078, 3094, 3111, 3120, 3135, 3137, 3139, 3152, 3180, 3283, 3390, 3445, 3641, 3659, 3668, 3838
Zero-point energy: 9.579 eV
Entropy at 298.15 K (vibrations below 60 cm^-1 counted as 60): 700.7 J/(mol K)
Rotational constants (GHz): 0.314, 0.170, 0.151

44
C12H20N6O5S
C -2.6794 1.7907 -1.1662
H 3.3368 1.2973 -0.8374
H 0.4181 -3.6401 3.7494
O -1.6267 -0.1462 2.7979
N -1.5440 1.4465 -0.3141
C 0.0115 -0.0562 0.8041
O 1.1210 0.1159 -2.1261
C 1.5196 2.0146 0.0503
C 1.3004 0.7248 0.8031
C -2.3250 1.5834 -2.6312
H 1.2053 2.8594 0.6688
O -1.8788 -0.7885 -0.4135
H -1.5614 -2.2388 0.9748
C -0.0262 -3.3441 1.7109
H 3.5887 2.2638 0.6207
H -3.9397 3.5005 -1.4845
N 0.4257 -3.8850 0.6095
H 2.0193 -5.4894 2.8815
O 3.2326 3.3617 -1.0275
C 1.1851 -0.8211 -1.3434
H -1.5229 2.2599 -2.9276
H 0.9775 -2.8426 -1.0512
H 1.7975 0.6900 1.7662
H 1.7353 -1.4343 0.6924
H -3.4831 1.1078 -0.8922
H -3.1947 1.7799 -3.2575
C 1.3904 -4.8579 2.2809
N 1.2003 -2.1141 -1.7214
H -3.3634 3.3429 0.1786
C 2.9943 2.1776 -0.2884
H -1.9931 0.5618 -2.8018
C 1.2556 -0.6316 0.1492
O 0.6616 -1.0559 3.1387
C -3.0882 3.2210 -0.8677
H -2.2715 3.9081 -1.0981
N 1.3306 -4.8658 0.9777
S -0.4843 -0.8366 2.3127
N -0.9903 -2.3432 1.8179
H -0.9361 2.1780 0.0096
N 0.5392 -3.9288 2.7944
H 0.9638 2.0191 -0.8826
H 2.8839 3.2271 -1.9110
H 1.0319 -2.2923 -2.6961
C -1.2169 0.1806 -0.0497

## NCC[C@H](O)[C@H](O)C(=O)O, C5H11NO4

Vibrational wavenumbers, cm⁻¹: 56, 80, 110, 172, 243, 274, 304, 321, 336, 386, 407, 445, 504, 557, 593, 644, 737, 796, 846, 867, 908, 925, 961, 966, 1031, 1057, 1090, 1146, 1154, 1190, 1256, 1273, 1282, 1322, 1332, 1354, 1390, 1400, 1427, 1448, 1473, 1481, 1505, 1528, 1657, 1822, 2980, 3029, 3043, 3067, 3097, 3115, 3425, 3480, 3500, 3584, 3697
Zero-point energy: 4.840 eV
Entropy at 298.15 K (vibrations below 60 cm^-1 counted as 60): 413.2 J/(mol K)
Rotational constants (GHz): 2.310, 0.864, 0.719

21
C5H11NO4
C -1.1917 0.5669 -0.6942
H 1.1958 0.5020 -1.1491
H 0.4859 -1.4505 -2.7545
H 0.0778 0.0760 -3.1210
C 1.1731 0.0492 2.3477
H -2.1166 0.4695 -0.1280
C 0.1749 -0.3182 1.2537
H -0.8830 -1.5514 -0.8951
O 1.1728 1.1196 -0.3905
O 0.9401 -0.2110 3.5011
C -0.0580 0.8444 0.2832
H -1.2911 1.4399 -1.3440
H -0.8345 -0.8116 2.7853
H -0.3034 1.7363 0.8621
H 2.2049 0.8524 1.0024
O -1.0304 -0.7199 1.8414
O 2.2944 0.6400 1.9562
H 0.6263 -1.1438 0.6860
N 0.2355 -0.5592 -2.3481
C -0.9922 -0.6809 -1.5408
H -1.8806 -0.8499 -2.1539

## NCC[C@H](O)[C@@H](O)C(=O)O, C5H11NO4

Vibrational wavenumbers, cm⁻¹: 48, 83, 114, 172, 244, 280, 292, 344, 375, 401, 438, 442, 495, 537, 612, 638, 686, 736, 849, 867, 922, 953, 994, 1034, 1078, 1117, 1121, 1134, 1146, 1171, 1242, 1290, 1304, 1329, 1334, 1346, 1356, 1402, 1435, 1452, 1462, 1483, 1522, 1526, 1653, 1807, 2941, 2971, 3030, 3035, 3047, 3083, 3096, 3494, 3575, 3633, 3723
Zero-point energy: 4.829 eV
Entropy at 298.15 K (vibrations below 60 cm^-1 counted as 60): 411.3 J/(mol K)
Rotational constants (GHz): 1.560, 1.186, 0.751

21
C5H11NO4
C -0.8637 0.7709 0.7709
C 1.4135 -0.4181 0.2646
H -1.8098 2.3678 1.1784
H -0.2461 -2.6798 -1.5685
C -1.7886 0.9215 -0.4386
H 1.1228 -0.7263 -1.8469
H 0.7003 1.4229 -0.5959
H 1.9892 -2.0188 -1.0266
O -1.1945 1.8004 1.6723
O 1.3189 1.6348 1.3546
C 1.1582 -1.3174 -0.9306
H -1.0364 -0.1910 1.2600
H -0.1427 -2.5664 0.0480
O -2.4459 1.9293 -0.5585
C 0.6415 0.8941 0.3652
H 2.4644 -0.1286 0.2486
H 1.2671 -0.9768 1.1938
H -1.2482 -0.8283 -1.0403
H 0.6469 2.1843 1.7789
O -1.8185 -0.0510 -1.3229
N -0.1284 -2.0234 -0.8066

## C=CCN[C@H](C(=O)O)C(F)F, C6H9F2NO2

Vibrational wavenumbers, cm⁻¹: 48, 75, 90, 107, 132, 170, 198, 215, 313, 349, 375, 516, 525, 560, 596, 646, 705, 745, 796, 852, 905, 914, 944, 954, 1014, 1031, 1040, 1108, 1145, 1158, 1202, 1237, 1282, 1314, 1325, 1360, 1388, 1402, 1415, 1438, 1462, 1489, 1506, 1698, 1845, 3032, 3053, 3070, 3136, 3152, 3163, 3249, 3508, 3547
Zero-point energy: 4.246 eV
Entropy at 298.15 K (vibrations below 60 cm^-1 counted as 60): 438.8 J/(mol K)
Rotational constants (GHz): 1.320, 0.897, 0.660

20
C6H9F2NO2
H -2.8053 -0.0761 -0.8357
F -2.2539 0.4427 1.0142
C 1.5658 -0.8872 1.4156
H 2.3937 0.8279 0.4744
C -0.5043 -0.0180 -2.1717
F -2.1424 1.7994 -0.6858
O -1.1051 -0.7939 -2.8617
H -0.3710 -0.4984 2.1770
H -0.6102 -1.0606 -0.3182
H 2.4657 -1.4788 1.5426
H 0.0288 1.2938 0.7815
C 0.5506 -1.0575 2.2594
H 1.9266 -0.4318 -0.6336
H 0.6185 -1.7755 3.0628
N 0.3828 0.8122 -0.0342
H 0.6149 1.4081 -1.8488
O 0.3076 0.9236 -2.6422
C -0.6429 -0.0170 -0.6424
C 1.6135 0.0907 0.2746
C -2.0332 0.4963 -0.3277